## Conformers of COC(=O)CCCN (computed, gas phase, atoms numbered as in the SMILES, hydrogens last, machine-learned potential, ±0.004 eV)

{"conformer": "1", "shape": "C1-O2-C3-O4 -2°; O2-C3-C5-C6 -153°; C3-C5-C6-C7 79°; C5-C6-C7-N8 -52°; C6-C7-N8-H18 -179°", "delta_e_ev": 0.000}
{"conformer": "2", "shape": "C1-O2-C3-O4 0°; O2-C3-C5-C6 -170°; C3-C5-C6-C7 71°; C5-C6-C7-N8 63°; C6-C7-N8-H18 71°", "delta_e_ev": 0.017}
{"conformer": "3", "shape": "C1-O2-C3-O4 0°; O2-C3-C5-C6 179°; C3-C5-C6-C7 178°; C5-C6-C7-N8 -63°; C6-C7-N8-H18 -69°", "delta_e_ev": 0.036}
{"conformer": "4", "shape": "C1-O2-C3-O4 -1°; O2-C3-C5-C6 167°; C3-C5-C6-C7 -70°; C5-C6-C7-N8 -180°; C6-C7-N8-H18 -62°", "delta_e_ev": 0.045}
{"conformer": "5", "shape": "C1-O2-C3-O4 1°; O2-C3-C5-C6 -162°; C3-C5-C6-C7 67°; C5-C6-C7-N8 61°; C6-C7-N8-H18 -78°", "delta_e_ev": 0.059}